# Calculated bond dissociation enthalpy by substituent (gas phase, 298.15 K, machine-learned potential, ±3 kJ/mol)

| substituent | molecule | product | bond dissociation enthalpy (kJ/mol) |
| --- | --- | --- | --- |
| trifluoromethyl | CC(C)(C)COc1cccc(C(F)(F)F)c1 | CC(C)(C)COc1c[c]cc(C(F)(F)F)c1 + [H] | 474 |
| ethynyl | C#Cc1cccc(OCC(C)(C)C)c1 | C#Cc1c[c]cc(OCC(C)(C)C)c1 + [H] | 472 |
| hydroxy | CC(C)(C)COc1cccc(O)c1 | CC(C)(C)COc1c[c]cc(O)c1 + [H] | 471 |
| acetoxy | CC(=O)Oc1cccc(OCC(C)(C)C)c1 | CC(=O)Oc1c[c]cc(OCC(C)(C)C)c1 + [H] | 472 |
| hydroxymethyl | CC(C)(C)COc1cccc(CO)c1 | CC(C)(C)COc1c[c]cc(CO)c1 + [H] | 471 |
| methylthio | CSc1cccc(OCC(C)(C)C)c1 | CSc1c[c]cc(OCC(C)(C)C)c1 + [H] | 470 |
| carboxy | CC(C)(C)COc1cccc(C(=O)O)c1 | CC(C)(C)COc1c[c]cc(C(=O)O)c1 + [H] | 473 |
| fluoro | CC(C)(C)COc1cccc(F)c1 | CC(C)(C)COc1c[c]cc(F)c1 + [H] | 472 |
| methyl | Cc1cccc(OCC(C)(C)C)c1 | Cc1c[c]cc(OCC(C)(C)C)c1 + [H] | 470 |
| H | CC(C)(C)COc1ccccc1 | CC(C)(C)COc1c[c]ccc1 + [H] | 470 |
| formyl | CC(C)(C)COc1cccc(C=O)c1 | CC(C)(C)COc1c[c]cc(C=O)c1 + [H] | 472 |
| bromo | CC(C)(C)COc1cccc(Br)c1 | CC(C)(C)COc1c[c]cc(Br)c1 + [H] | 471 |
| amino | CC(C)(C)COc1cccc(N)c1 | CC(C)(C)COc1c[c]cc(N)c1 + [H] | 470 |
| nitro | CC(C)(C)COc1cccc([N+](=O)[O-])c1 | CC(C)(C)COc1c[c]cc([N+](=O)[O-])c1 + [H] | 474 |
| isopropyl | CC(C)c1cccc(OCC(C)(C)C)c1 | CC(C)c1c[c]cc(OCC(C)(C)C)c1 + [H] | 469 |
| aminomethyl | CC(C)(C)COc1cccc(CN)c1 | CC(C)(C)COc1c[c]cc(CN)c1 + [H] | 470 |
| dimethylamino | CN(C)c1cccc(OCC(C)(C)C)c1 | CN(C)c1c[c]cc(OCC(C)(C)C)c1 + [H] | 469 |
| chloro | CC(C)(C)COc1cccc(Cl)c1 | CC(C)(C)COc1c[c]cc(Cl)c1 + [H] | 472 |
| carbamoyl | CC(C)(C)COc1cccc(C(N)=O)c1 | CC(C)(C)COc1c[c]cc(C(N)=O)c1 + [H] | 472 |
| ethyl | CCc1cccc(OCC(C)(C)C)c1 | CCc1c[c]cc(OCC(C)(C)C)c1 + [H] | 470 |
| vinyl | C=Cc1cccc(OCC(C)(C)C)c1 | C=Cc1c[c]cc(OCC(C)(C)C)c1 + [H] | 471 |
| methoxycarbonyl | COC(=O)c1cccc(OCC(C)(C)C)c1 | COC(=O)c1c[c]cc(OCC(C)(C)C)c1 + [H] | 472 |
| methoxy | COc1cccc(OCC(C)(C)C)c1 | COc1c[c]cc(OCC(C)(C)C)c1 + [H] | 470 |
| cyclopropyl | CC(C)(C)COc1cccc(C2CC2)c1 | CC(C)(C)COc1c[c]cc(C2CC2)c1 + [H] | 469 |
| acetamido | CC(=O)Nc1cccc(OCC(C)(C)C)c1 | CC(=O)Nc1c[c]cc(OCC(C)(C)C)c1 + [H] | 472 |
| methylsulfonyl | CC(C)(C)COc1cccc(S(C)(=O)=O)c1 | CC(C)(C)COc1c[c]cc(S(C)(=O)=O)c1 + [H] | 473 |
| phenyl | CC(C)(C)COc1cccc(-c2ccccc2)c1 | CC(C)(C)COc1c[c]cc(-c2ccccc2)c1 + [H] | 471 |
| tert-butyl | CC(C)(C)COc1cccc(C(C)(C)C)c1 | CC(C)(C)COc1c[c]cc(C(C)(C)C)c1 + [H] | 469 |
| acetyl | CC(=O)c1cccc(OCC(C)(C)C)c1 | CC(=O)c1c[c]cc(OCC(C)(C)C)c1 + [H] | 472 |
| mercapto | CC(C)(C)COc1cccc(S)c1 | CC(C)(C)COc1c[c]cc(S)c1 + [H] | 471 |
| cyano | CC(C)(C)COc1cccc(C#N)c1 | CC(C)(C)COc1c[c]cc(C#N)c1 + [H] | 474 |